Calculated enthalpies of homolysis of CS(=O)C1C(=O)OCC1c1ccccc1 (gas phase, 298.15 K, ±3 kJ/mol):

bond  radicals formed                                      enthalpy of homolysis (kJ/mol)
C-S   [CH3] (methyl radical) + O=[S]C1C(=O)OCC1c1ccccc1    235.6
C-S   C[S]=O + O=C1[CH]C(c2ccccc2)CO1                      205.1
C-C   CS(=O)C1[CH]COC1=O + [c]1ccccc1 (phenyl radical)     420.4
C-H   [CH2]S(=O)C1C(=O)OCC1c1ccccc1 + [H] (hydrogen atom)  427.6
C-H   CS(=O)[C]1C(=O)OCC1c1ccccc1 + [H] (hydrogen atom)    388.5
C-H   CS(=O)C1C(=O)O[CH]C1c1ccccc1 + [H] (hydrogen atom)   408.9
C-H   CS(=O)C1[C](c2ccccc2)COC1=O + [H] (hydrogen atom)    356.4
C-H   CS(=O)C1C(=O)OCC1c1[c]cccc1 + [H] (hydrogen atom)    471.4
C-H   CS(=O)C1C(=O)OCC1c1c[c]ccc1 + [H] (hydrogen atom)    472.0
C-H   CS(=O)C1C(=O)OCC1c1cc[c]cc1 + [H] (hydrogen atom)    473.3